## Mushroom cut from germanium, Ge30H40, heated, 1.5 ps at each temperature, calculated

temperature (K): 300, 700, 1100, 1600, 2200
bonds left from before heating: 100%, 100%, 100%, 100%, 100%
pieces: 1, 1, 1, 1, 1
outcome: holds its shape, holds its shape, holds its shape, holds its shape, holds its shape